Bonds broken and formed, calculated (gas phase, 298.15 K, bond dissociation enthalpies in kJ/mol, ±2 kJ/mol)

FC(F)(F)CC=CBr + hydrogen, [H][H] -> CC=CBr + fluoroform, FC(F)F: ΔH -19 kJ/mol
  broken: C-C in FC(F)(F)CC=CBr 354, H-H in hydrogen, [H][H] 435
  formed: C-H in CC=CBr 362, C-H in fluoroform, FC(F)F 446

CC(=O)C1CC1=O + hydrogen peroxide, OO -> methanol, CO + O=C(O)C1CC1=O: ΔH -270 kJ/mol
  broken: C-C in CC(=O)C1CC1=O 360, O-O in hydrogen peroxide, OO 210
  formed: C-O in methanol, CO 384, C-O in O=C(O)C1CC1=O 456